# Tautomeric equilibria, calculated (isolated molecules, 298.15 K, ±0.5 kcal/mol)

tautomer A	tautomer B	ΔH (A to B) (kcal/mol)	ΔG (A to B) (kcal/mol)	B at equilibrium (%)
NCCOc1nc[nH]n1	NCCOc1ncn[nH]1	-0.9	-1.1	86
NCCOc1nnc[nH]1	NCCOc1ncn[nH]1	-6.5	-6.4	>99
COC(N)=C(O)NCN(C)C	COC(N)C(=O)NCN(C)C	-24.6	-24.7	>99
COC(=N)C(O)NCN(C)C	COC(N)C(=O)NCN(C)C	-11.9	-12.8	>99
COC(N)C(O)=NCN(C)C	COC(N)C(=O)NCN(C)C	-12.4	-12.9	>99
C=C(O)NCC(=O)c1cccc(N)c1	CC(=O)NCC(=O)c1cccc(N)c1	-25.3	-26.2	>99
CC(O)=NCC(=O)c1cccc(N)c1	CC(=O)NCC(=O)c1cccc(N)c1	-13.9	-15.6	>99
CC(=O)NC=C(O)c1cccc(N)c1	CC(=O)NCC(=O)c1cccc(N)c1	-7.9	-8.9	>99
C=C(O)NC=C(O)c1cccc(N)c1	CC(=O)NCC(=O)c1cccc(N)c1	-34.2	-34.8	>99
OCOc1nnn[nH]1	OCOc1nn[nH]n1	0.2	0.3	38